Enthalpies of isomers, computed (gas phase, 298.15 K)

C6H4F3NO5 (±0.2 kcal/mol):

isomer,ΔH relative to the lowest isomer listed (kcal/mol)
O=C(O)[C@@H]1C(=O)NC(=O)[C@H]1OC(F)(F)F,0.0
O=C(O)[C@@H]1C(=O)NC(=O)[C@@H]1OC(F)(F)F,2.3

C7H9F3O2 (±0.2 kcal/mol):

isomer,ΔH relative to the lowest isomer listed (kcal/mol)
CO[C@@H]1C[C@@H]1/C=C\OC(F)(F)F,0.0
CO[C@@H]1C[C@@H]1/C=C/OC(F)(F)F,0.9
CO[C@@H]1C[C@H]1/C=C/OC(F)(F)F,1.4
CO[C@@H]1C[C@H]1/C=C\OC(F)(F)F,1.4

C13H21NO2Si (±0.7 kcal/mol):

isomer,ΔH relative to the lowest isomer listed (kcal/mol)
C[C@@H](Cc1ccncc1)OC(=O)C[Si](C)(C)C,0.0
CN(COc1ccccc1)C(=O)C[Si](C)(C)C,10.1